**Isomers, calculated (isolated molecules, 298.15 K, ±0.011 eV)**

C7H13F3OSi

isomer: relative enthalpy (eV)
C[Si](C)(C)/C=C\COC(F)(F)F: 0.081
C[Si](C)(C)/C=C/COC(F)(F)F: 0.000

C13H19ClN4

Cl[C@@H]1CNCN[C@@H]2CN[C@@]12NCc1ccccc1: 0.321
Cl[C@@H]1CNCN[C@H]2CN[C@]12NCc1ccccc1: 0.246
Cl[C@@H]1CNCN[C@@H]2CN[C@]12NCc1ccccc1: 0.119
Cl[C@@H]1CNCN[C@H]2CN[C@@]12NCc1ccccc1: 0.000